**Conformers (computed, isolated molecules, atoms numbered as in the SMILES, hydrogens last, from a machine-learned potential, ±0.1 kcal/mol)**

C=C[C@@H](C[C@@H](C=C)[N+](=O)[O-])[S@](C)=O

conformer: shape | energy above the lowest (kcal/mol)
- 1: C1-C2-C3-C4 115°; C2-C3-C4-C5 -63°; C3-C4-C5-C6 -176°; C4-C5-C6-C7 -120°; C4-C5-N8-O9 124° | 0.00
- 2: C1-C2-C3-C4 116°; C2-C3-C4-C5 -59°; C3-C4-C5-C6 180°; C4-C5-C6-C7 -2°; C4-C5-N8-O9 -31° | 0.86
- 3: C1-C2-C3-C4 -48°; C2-C3-C4-C5 -60°; C3-C4-C5-C6 -176°; C4-C5-C6-C7 -121°; C4-C5-N8-O9 -62° | 1.42
- 4: C1-C2-C3-C4 -8°; C2-C3-C4-C5 -175°; C3-C4-C5-C6 69°; C4-C5-C6-C7 -110°; C4-C5-N8-O9 -83° | 1.43
- 5: C1-C2-C3-C4 135°; C2-C3-C4-C5 -69°; C3-C4-C5-C6 180°; C4-C5-C6-C7 -121°; C4-C5-N8-O9 -68° | 2.10

C=C[C@@H](C[C@@H](C=C)[N+](=O)[O-])[S@@](C)=O

- 1: C1-C2-C3-C4 116°; C2-C3-C4-C5 -66°; C3-C4-C5-C6 -178°; C4-C5-C6-C7 -121°; C4-C5-N8-O9 -55° | 0.00
- 2: C1-C2-C3-C4 -51°; C2-C3-C4-C5 -60°; C3-C4-C5-C6 -176°; C4-C5-C6-C7 -120°; C4-C5-N8-O9 108° | 0.57
- 3: C1-C2-C3-C4 -28°; C2-C3-C4-C5 -166°; C3-C4-C5-C6 62°; C4-C5-C6-C7 -113°; C4-C5-N8-O9 -60° | 0.61
- 4: C1-C2-C3-C4 118°; C2-C3-C4-C5 66°; C3-C4-C5-C6 173°; C4-C5-C6-C7 -118°; C4-C5-N8-O9 -57° | 0.63
- 5: C1-C2-C3-C4 117°; C2-C3-C4-C5 -66°; C3-C4-C5-C6 178°; C4-C5-C6-C7 -2°; C4-C5-N8-O9 -31° | 0.70